Enthalpies of isomers, computed (isolated molecules, 298.15 K):

C5H5N5O3S (±0.03 eV)

isomer	relative enthalpy (eV)
CS(=O)(=O)/C(=N/O)n1ncc(C#N)n1	0.276
O=S(=O)(Nc1cc[nH]c1)c1nnon1	0.000

C12H20O2S (±0.011 eV)

isomer	relative enthalpy (eV)
CC[C@@H]1CC[C@@H]2C[C@H](C(=O)OC)SC[C@H]12	0.155
CC[C@@H]1CC[C@@H]2C[C@@H](C(=O)OC)SC[C@@H]12	0.000
CC[C@@H]1CC[C@H]2C[C@@H](C(=O)OC)SC[C@H]12	0.132
CC[C@@H]1CC[C@@H]2C[C@@H](C(=O)OC)SC[C@H]12	0.140

C15H21FSi (±0.012 eV)

isomer	relative enthalpy (eV)
C[Si](C)(C)[C@@H]1CCC=C[C@H]1c1ccc(F)cc1	0.000
C[Si](C)(C)[C@@H]1CCC=C[C@@H]1c1ccc(F)cc1	0.048

C11H13FO3 (±0.03 eV)

isomer	relative enthalpy (eV)
O=C(Cc1ccc(F)cc1)C[C@@H](O)CO	0.223
COC(=O)C[C@@H](CO)c1ccc(F)cc1	0.000

C8H15NS (±0.02 eV)

isomer	relative enthalpy (eV)
C1CSC[C@@H]2CCN[C@H]2C1	0.371
C1CS[C@@H]2CCNC[C@H]2C1	0.000

C4H12N4O (±0.018 eV)

isomer	relative enthalpy (eV)
NCNC(=O)[C@@H](N)CN	0.000
NCCNC(=O)C(N)N	0.000